Tautomeric equilibria, computed (gas phase, 298.15 K, ±2 kJ/mol)

{"tautomer_a": "CC(C)=C1C=CC(C(C)C)=CN1", "tautomer_b": "CC(C)c1ccc(C(C)C)nc1", "delta_h_a_to_b_kj_per_mol": -97, "delta_g_a_to_b_kj_per_mol": -93, "b_at_equilibrium": ">99"}